# Geometry and vibrations (calculated, isolated molecules, Å, at the energy minimum)

## O=C(OC[N+](=O)[O-])c1cccc(C2CC2)c1, C11H11NO4

Vibrational wavenumbers, cm⁻¹: 24, 36, 47, 64, 93, 116, 137, 180, 197, 311, 329, 346, 352, 394, 433, 461, 536, 563, 566, 578, 674, 700, 714, 761, 776, 800, 820, 835, 852, 908, 918, 936, 945, 950, 1001, 1016, 1054, 1064, 1079, 1096, 1111, 1112, 1132, 1174, 1190, 1202, 1207, 1242, 1282, 1306, 1322, 1350, 1386, 1411, 1422, 1471, 1477, 1479, 1511, 1532, 1633, 1641, 1659, 1802, 3124, 3146, 3149, 3172, 3178, 3193, 3201, 3204, 3228, 3233, 3246
Zero-point energy: 131.2 kcal/mol
Entropy at 298.15 K (vibrations below 60 cm^-1 counted as 60): 503.2 J/(mol K)
Rotational constants (GHz): 1.182, 0.251, 0.224

27
C11H11NO4
C -0.71 -3.10 -1.99
C -0.04 -0.56 -0.40
C 0.67 -2.65 -1.60
C -0.10 -3.62 -0.73
H -0.79 -3.78 -2.83
C 0.20 0.74 0.02
C 1.40 1.38 -0.30
H 3.29 1.16 -1.29
H -1.50 -2.37 -1.92
H -0.48 -3.24 0.21
C 0.91 -1.26 -1.14
H 0.23 -4.64 -0.71
O -2.08 3.58 4.09
C 2.10 -0.62 -1.45
C -0.86 1.41 0.80
H -1.30 4.43 1.82
H 2.85 -1.14 -2.03
H 1.58 2.39 0.03
O -0.47 2.19 3.65
H -2.51 3.10 1.63
O -1.90 0.91 1.15
O -0.55 2.71 1.09
C -1.48 3.36 1.88
H 1.49 -3.08 -2.16
C 2.35 0.69 -1.04
H -0.99 -1.02 -0.12
N -1.32 3.00 3.34

## O=C(OC[N+](=O)[O-])c1cccc(S)c1, C8H7NO4S

Vibrational wavenumbers, cm⁻¹: 26, 36, 49, 97, 130, 135, 156, 192, 236, 321, 334, 365, 414, 425, 476, 507, 556, 575, 669, 686, 710, 751, 771, 821, 839, 915, 918, 937, 938, 1000, 1015, 1076, 1111, 1112, 1134, 1180, 1192, 1283, 1305, 1314, 1342, 1385, 1412, 1463, 1476, 1512, 1626, 1641, 1642, 1804, 2718, 3125, 3185, 3201, 3204, 3205, 3231
Zero-point energy: 91.3 kcal/mol
Entropy at 298.15 K (vibrations below 60 cm^-1 counted as 60): 479.5 J/(mol K)
Rotational constants (GHz): 1.628, 0.266, 0.245

21
C8H7NO4S
O -1.51 0.57 1.34
H -3.65 0.19 -1.57
N -3.58 -1.23 -0.04
C 1.30 0.48 1.06
O -2.74 -2.08 0.20
S 3.84 0.70 2.15
H -3.46 0.84 0.10
C -3.14 0.09 -0.62
H 2.94 0.86 3.13
C 0.43 0.23 -0.01
O -4.78 -1.33 0.13
C -1.01 0.32 0.28
C 0.93 -0.10 -1.27
C 2.67 0.40 0.86
H 2.70 -0.42 -2.43
H 0.88 0.72 2.02
H 4.24 0.02 -0.56
C 2.30 -0.16 -1.46
C 3.17 0.08 -0.40
H 0.25 -0.30 -2.08
O -1.77 0.10 -0.84

## O=C(OCc1ccccc1)c1cccc(Br)c1, C14H11BrO2

Vibrational wavenumbers, cm⁻¹: 14, 23, 35, 75, 98, 126, 170, 196, 221, 265, 300, 318, 376, 402, 411, 431, 479, 494, 521, 612, 629, 661, 686, 710, 729, 760, 771, 824, 840, 845, 863, 922, 940, 948, 981, 992, 1004, 1005, 1010, 1015, 1020, 1051, 1092, 1105, 1111, 1146, 1175, 1182, 1200, 1245, 1283, 1288, 1321, 1332, 1340, 1368, 1409, 1448, 1491, 1498, 1511, 1535, 1618, 1635, 1642, 1656, 1774, 3092, 3153, 3173, 3184, 3194, 3196, 3202, 3210, 3213, 3219, 3231
Zero-point energy: 134.7 kcal/mol
Entropy at 298.15 K (vibrations below 60 cm^-1 counted as 60): 514.3 J/(mol K)
Rotational constants (GHz): 0.649, 0.156, 0.138

28
C14H11BrO2
C 2.42 -1.10 -1.86
H -2.49 0.14 2.43
C -2.43 0.96 1.73
C -2.56 2.27 2.17
H 4.46 -1.33 -2.50
H -2.73 2.47 3.22
C 4.19 -2.01 -0.49
C -2.49 3.32 1.26
H 5.22 -2.30 -0.35
C 1.52 -1.28 -0.81
C 3.75 -1.47 -1.69
C -2.14 1.75 -0.53
H -2.59 -1.41 0.56
C 3.28 -2.18 0.54
O -0.67 -1.15 0.03
H -2.59 4.34 1.61
H -2.22 3.88 -0.79
C 0.11 -0.88 -1.03
H -1.97 1.54 -1.57
C -2.05 -0.73 -0.08
O -0.29 -0.37 -2.05
C 1.94 -1.83 0.40
H -2.37 -0.85 -1.11
H 2.07 -0.68 -2.78
Br 3.86 -2.92 2.18
C -2.22 0.69 0.38
H 1.25 -1.97 1.21
C -2.28 3.06 -0.08

## O=C(OCc1ccccc1)c1cccc(Cl)c1, C14H11ClO2

Vibrational wavenumbers, cm⁻¹: 16, 24, 36, 78, 113, 131, 179, 204, 237, 277, 317, 374, 394, 411, 415, 434, 483, 505, 523, 612, 629, 668, 687, 710, 749, 763, 772, 825, 840, 858, 863, 923, 940, 946, 983, 992, 1004, 1006, 1010, 1016, 1020, 1051, 1099, 1106, 1112, 1155, 1175, 1180, 1200, 1245, 1283, 1288, 1322, 1333, 1340, 1368, 1409, 1452, 1491, 1497, 1513, 1534, 1624, 1635, 1644, 1655, 1773, 3091, 3152, 3173, 3184, 3194, 3197, 3203, 3210, 3214, 3220, 3232
Zero-point energy: 135.1 kcal/mol
Entropy at 298.15 K (vibrations below 60 cm^-1 counted as 60): 503.6 J/(mol K)
Rotational constants (GHz): 0.792, 0.198, 0.178

28
C14H11ClO2
Cl 5.04 0.97 0.81
C -2.57 -0.46 -1.04
H 2.88 -2.03 3.93
C -1.85 0.71 -1.26
H -2.86 -0.72 -0.03
H 4.85 -0.95 2.87
H -0.92 1.95 -2.74
C -0.11 0.31 1.31
H -3.46 -2.20 -1.91
H -2.17 1.54 0.70
C -2.52 -0.96 -3.39
C 3.85 -0.70 2.56
C 2.39 0.59 1.12
C -1.48 1.04 -2.56
C -2.91 -1.29 -2.10
C 1.29 -0.02 1.72
C 3.66 0.24 1.55
C -1.46 1.60 -0.12
H 0.59 -1.42 3.17
C 1.46 -0.96 2.73
H -2.78 -1.61 -4.22
O -0.14 1.27 0.37
O -1.08 -0.23 1.77
C -1.81 0.21 -3.63
C 2.74 -1.30 3.15
H 2.26 1.32 0.34
H -1.51 0.47 -4.63
H -1.36 2.64 -0.45

## O=C(OCc1ccccc1)c1cccc(S)c1, C14H12O2S

Vibrational wavenumbers, cm⁻¹: 16, 29, 30, 71, 121, 124, 136, 177, 194, 227, 251, 328, 371, 396, 410, 415, 428, 483, 508, 524, 611, 629, 670, 689, 710, 745, 758, 773, 822, 840, 846, 862, 917, 935, 936, 941, 991, 993, 998, 1005, 1009, 1015, 1020, 1050, 1109, 1110, 1124, 1152, 1174, 1188, 1200, 1245, 1286, 1298, 1313, 1338, 1340, 1368, 1408, 1463, 1491, 1498, 1510, 1534, 1624, 1635, 1642, 1655, 1772, 2718, 3090, 3151, 3172, 3182, 3184, 3194, 3200, 3202, 3202, 3210, 3228
Zero-point energy: 140.4 kcal/mol
Entropy at 298.15 K (vibrations below 60 cm^-1 counted as 60): 517.8 J/(mol K)
Rotational constants (GHz): 0.966, 0.179, 0.171

29
C14H12O2S
O 1.33 0.49 0.18
H 0.06 -5.35 0.95
O -0.30 0.96 1.66
C 1.44 -1.74 1.14
H 0.01 -1.43 2.70
H -0.87 -3.75 2.59
H 3.02 -0.31 0.91
C -1.62 2.53 -0.25
H -0.14 2.65 -3.81
C -0.55 2.61 -2.82
H -2.21 3.88 -3.30
H 1.00 1.33 -2.04
H -3.89 3.81 0.32
S -3.74 4.18 -0.95
H -2.02 2.48 0.75
C 1.97 -0.34 1.18
C 1.46 -3.94 0.14
C -2.26 3.27 -1.24
C -0.45 1.84 -0.55
C 0.44 -4.34 1.00
H 1.83 0.12 2.16
H 2.75 -2.33 -0.45
C 1.96 -2.65 0.21
C -0.08 -3.44 1.93
C 0.09 1.87 -1.83
C -1.72 3.31 -2.53
H 1.87 -4.64 -0.58
C 0.42 -2.14 1.99
C 0.17 1.06 0.56

## O=CCOC(=O)c1cccc(-c2ccccc2)c1, C15H12O3

Vibrational wavenumbers, cm⁻¹: 28, 35, 52, 61, 80, 100, 163, 172, 177, 237, 275, 300, 337, 377, 395, 412, 440, 472, 512, 565, 577, 622, 628, 686, 705, 710, 723, 757, 784, 793, 832, 860, 870, 929, 949, 954, 991, 1004, 1007, 1012, 1019, 1029, 1052, 1062, 1074, 1103, 1106, 1116, 1148, 1174, 1189, 1204, 1273, 1290, 1297, 1321, 1331, 1344, 1360, 1366, 1415, 1455, 1467, 1489, 1515, 1541, 1622, 1635, 1651, 1658, 1776, 1794, 2950, 3085, 3149, 3179, 3182, 3185, 3192, 3199, 3201, 3202, 3210, 3224
Zero-point energy: 146.4 kcal/mol
Entropy at 298.15 K (vibrations below 60 cm^-1 counted as 60): 525.8 J/(mol K)
Rotational constants (GHz): 1.001, 0.175, 0.156

30
C15H12O3
H 3.59 -0.45 1.07
H 0.95 0.76 -4.97
O 0.42 3.32 -5.49
C 1.03 0.25 -1.03
H -0.01 -0.08 3.76
C 0.71 0.73 -2.40
C 1.51 -0.66 1.54
C 0.80 2.83 -4.46
C -2.09 -1.49 1.49
C 0.19 -0.53 1.10
C -1.94 -0.90 4.20
C 2.35 0.13 -0.58
H 0.65 3.32 -3.48
C -0.88 -0.58 3.36
C -3.15 -1.81 2.33
C -3.08 -1.52 3.68
O 1.81 1.08 -3.10
H -2.14 -1.74 0.43
H 2.51 1.63 -4.90
C -0.94 -0.87 1.99
C 1.54 1.51 -4.43
H 1.71 -1.04 2.53
H -1.04 0.05 -0.57
H -4.02 -2.30 1.92
C 2.58 -0.33 0.71
H -3.90 -1.77 4.34
H 3.17 0.38 -1.23
H -1.88 -0.66 5.25
C -0.03 -0.07 -0.20
O -0.40 0.81 -2.86